# Computed isomers (isolated molecules, 298.15 K, ±1.1 kJ/mol)

## C5H8O2

isomer: relative enthalpy (kJ/mol)
C[C@H]1CCOC1=O: 0.0
C=CC(=O)OCC: 62.1
COCCC=C=O: 178.6
C=C(C)[C@H]1O[C@H]1O: 180.7
C#C[C@H](O)[C@@H](C)O: 216.8

## C6H7NO

N#CC/C=C/C=C/O: 0.0
N#CC/C=C/C=C\O: 0.5
N#CC/C=C\C=C\O: 7.9
N#CC/C=C\C=C/O: 9.6